## Isomers, computed (gas phase, 298.15 K)

### C12H14N6O2S2 (±1.3 kJ/mol)

isomer: enthalpy above the lowest of these (kJ/mol)
- CC[C@@]1(Sc2ccnc3ncnnc23)SOC[C@H]1N/C=N\O: 0.0
- CC[C@@]1(Sc2ccnc3ncnnc23)SOC[C@@H]1N/C=N\O: 8.3
- CC[C@@]1(Sc2ccnc3ncnnc23)SOC[C@@H]1N/C=N/O: 11.0
- CC[C@@]1(Sc2ccnc3ncnnc23)SOC[C@H]1N/C=N/O: 12.7

### C10H21O2P (±2 kJ/mol)

- CC(C)(C)[C@@H]1CO[C@H](P(C)(C)=O)C1: 0.0
- CP(C)[C@@H](O)CC(=O)CC(C)(C)C: 105.6
- COC(CP(C)C)(OC)C1CCC1: 268.3
- COC(CC1CCC1)(OC)P(C)C: 288.5

### C17H26N2O2 (±4 kJ/mol)

- c1cnc2c(c1)[C@@H](CNC[C@@H]1CCCCCO1)COCC2: 0.0
- C(#C[C@@]12CCCC[C@H]1OCC2)[C@]12CCNC[C@@H]1OCNC2: 91.4

### C7H12N4O3S (±3 kJ/mol)

- CN(CC(=O)OCCCO)c1nnsn1: 0.0
- CN(C)CC(=O)Nc1snc(O)c1NO: 71.1